Geometry (computed, gas phase, Å, at the energy minimum)

36
C9H16N6O4S
H -3.8963 -1.5429 5.8554
N -1.9541 -2.0280 5.2530
O 2.4150 0.6310 -2.6126
C -0.3791 1.5083 -3.4074
H -1.1922 2.0037 -3.9348
O 0.3248 -1.1307 2.0549
N -3.2910 -0.7229 3.9668
C 0.7618 0.1975 -0.3593
H 2.5477 2.5853 -2.0986
C -2.1247 -0.8836 3.3792
H -0.3676 -1.9117 3.8896
H -0.3519 -2.2276 -0.6289
H 0.5580 1.6010 -3.9451
C -3.1264 -1.4473 5.1110
N -1.8020 -0.3272 2.1583
C 1.0367 1.6115 -0.8866
N -0.4943 0.1130 0.3274
H 1.3707 -2.4393 -0.2848
S -0.2590 2.3756 -1.8812
C -0.5819 -0.4888 1.5453
H 1.5409 -0.0247 0.3865
O 0.1923 3.7091 -2.1479
H 3.1695 1.4534 -0.8769
H -1.2360 0.7113 -0.0097
H 0.7277 -2.7751 -1.9120
H 2.9615 -0.8529 -1.3045
C 0.6453 -2.1233 -1.0443
H 2.2675 -1.3573 -2.8731
H -2.5283 0.2259 1.7366
C 2.3764 1.6283 -1.6134
O -1.5059 2.1881 -1.1768
H 1.0719 2.3059 -0.0426
N 0.8558 -0.7444 -1.4770
N -1.3123 -1.6508 4.1139
C 2.1848 -0.6382 -2.0626
H -0.6054 0.4678 -3.1977
SMILES: CN1COC[C@@H](S(C)(=O)=O)[C@H]1NC(=O)Nc1ncn[nH]1

26
C11H12O2S
C 2.3829 0.1011 3.7315
C 1.4062 1.7971 1.7497
C 1.3728 -0.3375 2.8877
C -2.2689 -0.9426 -2.3668
H -3.0702 -0.3224 -2.7515
H -2.3025 -1.1780 -5.1538
C -1.7089 0.5810 -0.5273
H 2.8229 3.2196 2.4898
C 2.4145 2.2262 2.6094
H 3.6892 1.7242 4.2603
O -0.8324 -3.1326 -2.5759
H -0.7818 -1.3474 -0.9710
H -1.3286 -2.6482 -5.4263
H 2.7615 -0.5620 4.4961
S -2.0266 -2.4978 -3.1770
H -1.1342 1.8039 1.1176
C -1.5397 -0.6394 -1.2864
H -2.4556 1.2975 -0.8401
H 0.9516 -1.3284 2.9736
H 1.0518 2.4396 0.9567
C 2.9042 1.3858 3.6002
C 0.8862 0.5185 1.9063
O -0.0933 0.0097 1.0854
C -1.5090 -1.8099 -4.7580
C -0.9960 0.8834 0.5657
H -0.5960 -1.2414 -4.5958
SMILES: C[S@@](=O)/C=C/C=C\Oc1ccccc1

26
C11H12O2S
H -0.3643 -0.1168 0.1991
H -1.1526 -2.0357 -2.2990
H 0.5300 1.1863 4.5931
H 2.7627 0.9397 -2.8424
C 0.6582 0.8264 -2.4579
O -1.6835 0.5141 -2.0878
H -3.0527 1.0748 -0.7278
C 1.9118 0.2847 -2.7219
C 1.0806 0.9383 3.6878
H -2.9164 0.9280 1.6516
C -1.9131 0.5161 1.6133
C -1.3523 0.3110 0.2950
C 2.0707 -1.0928 -2.8319
C -0.4238 -0.0270 -2.3109
H -1.8007 0.4065 3.7367
H 1.0919 -3.0035 -2.7700
C -2.0625 0.6452 -0.7930
O 0.2065 -1.5271 3.9571
C 0.9724 -1.9331 -2.6823
H 0.5098 1.8931 -2.3693
H 1.0846 1.7721 2.9883
C -0.2857 -1.4020 -2.4197
H 3.0461 -1.5094 -3.0369
S 0.2957 -0.4809 2.9109
C -1.3102 0.2516 2.7829
H 2.0967 0.6405 3.9351
SMILES: C[S@@](=O)/C=C\C=C\Oc1ccccc1

24
C8H14O2
H 1.4886 0.8170 -1.9236
O -1.5821 -0.0309 -0.8676
C -0.1967 0.2723 1.8678
H -0.9850 -2.3900 0.3499
O 0.3706 -1.1937 -0.6690
H 0.0247 1.8084 -2.0775
H 2.0872 2.0056 0.6668
C 0.1040 0.9147 0.4994
H -0.0702 -0.8083 1.8156
H 2.1634 0.2272 0.6503
C -0.1739 0.1258 -0.7586
H 0.8596 1.9217 2.8466
H -1.1465 0.5084 2.3403
C -1.8105 -1.3432 -1.3509
C 1.5709 1.0910 0.9502
H 0.1242 0.2295 -2.8823
H -1.7145 -1.3842 -2.4396
H -0.3930 1.8824 0.4117
C 1.0824 0.9499 2.4090
H -0.3930 -3.0113 -1.2135
H 1.7046 0.3836 3.0977
C -0.7046 -2.1214 -0.6715
H -2.8124 -1.6455 -1.0591
C 0.4024 0.7910 -1.9922
SMILES: CC1(C2CCC2)OCCO1